Torsional energies, calculated (isolated molecules, the rest relaxed at each angle, atoms numbered as in the SMILES, hydrogens last, ±0.4 kJ/mol):

COC1=NCCO1

C1-O2-C3-N4 angle (degrees): torsional energy (kJ/mol)
- -150: 19
- -120: 26
- -90: 31
- -60: 23
- -30: 7
- 0: 0
- 30: 7
- 60: 23
- 90: 31
- 120: 26
- 150: 19
- 180: 17

C=C(N)[C@@H]1CO1

C1-C2-C4-C5 angle (degrees): torsional energy (kJ/mol)
- -150: 5
- -120: 0
- -90: 4
- -60: 3
- -30: 5
- 0: 11
- 30: 10
- 60: 5
- 90: 7
- 120: 15
- 150: 16
- 180: 10